## Geometry, computed (isolated molecules, Å, at the energy minimum)

41
C12H19F2N4O2PS
F -1.8967 0.4089 -2.4752
C -0.5229 -2.6995 1.0078
C -3.0020 0.3527 -1.6766
H 0.2791 0.4933 1.8235
C 3.6004 -0.7378 0.0864
H -1.3833 -3.3177 1.2544
H 2.7897 0.3720 -2.7034
H 1.7817 1.7862 -2.9873
H -0.2193 -2.9457 -0.0084
C 0.9806 -1.4723 2.5202
H 4.5545 -0.2155 0.1437
C 0.4285 -0.5279 1.4626
C 0.6569 -2.8817 1.9876
F -3.8906 -0.4464 -2.2848
H 0.7461 3.3592 -0.8604
H -1.6278 -1.0181 1.8410
C -3.5607 1.7437 -1.5429
C 1.9880 0.9787 -2.2855
C 2.4524 0.2059 0.3976
H 2.0423 -1.3147 2.7042
H 1.0069 2.8968 0.8159
C 0.9312 2.5118 -0.2010
N -2.8316 2.6700 -0.8555
H 0.4138 -3.5623 2.8006
O 1.2225 -0.5144 0.2834
H 0.0813 1.8328 -0.2674
O -3.5388 -0.2644 0.5482
H 2.5557 0.5769 1.4231
H 0.4552 -1.2834 3.4584
P 2.5112 1.7182 -0.6885
H 3.4889 -1.1480 -0.9167
H -0.7577 -0.5503 -0.9241
N -1.4055 -0.6750 -0.1642
H 1.5161 -3.2965 1.4646
S -4.8619 3.6763 -1.6682
H 3.6092 -1.5696 0.7904
H 1.0918 0.3681 -2.1782
C -2.6628 -0.2370 -0.2941
C -0.8808 -1.2054 1.0712
N -3.4348 3.8145 -0.8403
N -4.7066 2.1176 -2.0621

Structure: C[C@H](O[C@@H]1CCC[C@@H]1NC(=O)C(F)(F)c1nnsn1)P(C)C

24
C10H10ClNO2
N -1.0877 -0.7988 1.5597
Cl 0.7574 -1.7179 -4.9320
C -0.3145 -0.2995 -0.7862
H -1.2859 1.0727 0.5476
H -0.2577 0.7677 -4.0181
H 0.2827 -2.2573 -0.1443
C 0.5048 -2.0327 -2.2623
C 0.5701 0.4702 1.5543
H -0.5966 1.8956 3.5058
H 0.9880 2.5616 1.2912
H -2.0004 -1.2100 1.6768
O -0.4656 2.3574 2.6733
H -0.8566 1.5431 -1.7419
O -0.0442 -0.7685 3.6771
C -0.4682 0.5429 -1.8845
C -0.1608 -0.4787 2.5142
H 1.5514 1.8852 2.8210
C 0.1726 -1.5903 -0.9888
C 0.7348 1.8731 2.0960
H 1.5112 0.0670 1.1815
C -0.1358 0.1164 -3.1654
C 0.3494 -1.1713 -3.3413
H 0.8780 -3.0331 -2.4231
C -0.6263 0.2051 0.5893

Structure: O=C1N[C@H](c2ccc(Cl)cc2)[C@H]1CO

18
C5H11ClSi
C -1.7293 0.0810 0.8620
C -0.4814 0.7933 0.4172
C 1.1839 0.8166 -0.9457
H -0.3749 1.7176 0.9871
H 0.3471 -2.5426 1.2820
H 1.5509 0.2727 1.2124
H -1.8529 -0.8771 0.3607
H -2.6155 0.6865 0.6875
H 0.0287 -2.1371 -1.0619
Cl -1.6772 -0.2613 2.6182
C 0.8841 0.0497 0.3788
H 2.2470 -2.2370 -0.1689
C -0.3291 1.0791 -1.0930
Si 0.8636 -1.8037 0.1143
H 1.6759 0.2729 -1.7512
H -0.6485 2.0529 -1.4557
H -0.8072 0.3006 -1.6878
H 1.7349 1.7360 -0.7559

Structure: [SiH3][C@H]1CC[C@H]1CCl